# Conformers, calculated (isolated molecules, atoms numbered as in the SMILES, hydrogens last, ±0.4 kJ/mol)

## Cc1ccc(/C=C\OCCCl)cc1

| conformer | shape | relative energy (kJ/mol) |
| --- | --- | --- |
| 1 | C4-C5-C6-C7 -176°; C6-C7-O8-C9 164°; C7-O8-C9-C10 -80°; O8-C9-C10-Cl11 -180° | 0.00 |
| 2 | C4-C5-C6-C7 -172°; C6-C7-O8-C9 163°; C7-O8-C9-C10 -80°; O8-C9-C10-Cl11 -178° | 0.02 |
| 3 | C4-C5-C6-C7 177°; C6-C7-O8-C9 -169°; C7-O8-C9-C10 80°; O8-C9-C10-Cl11 180° | 0.10 |
| 4 | C4-C5-C6-C7 3°; C6-C7-O8-C9 -168°; C7-O8-C9-C10 -179°; O8-C9-C10-Cl11 -66° | 2.16 |
| 5 | C4-C5-C6-C7 -175°; C6-C7-O8-C9 -159°; C7-O8-C9-C10 76°; O8-C9-C10-Cl11 64° | 2.77 |

## Cc1ccc(/C=C/OCCN)cc1

| conformer | shape | relative energy (kJ/mol) |
| --- | --- | --- |
| 1 | C4-C5-C6-C7 158°; C6-C7-O8-C9 -2°; C7-O8-C9-C10 -176°; O8-C9-C10-N11 65°; C9-C10-N11-H25 -180° | 0.00 |
| 2 | C4-C5-C6-C7 -157°; C6-C7-O8-C9 2°; C7-O8-C9-C10 177°; O8-C9-C10-N11 -62°; C9-C10-N11-H25 -62° | 0.59 |
| 3 | C4-C5-C6-C7 -23°; C6-C7-O8-C9 -2°; C7-O8-C9-C10 -180°; O8-C9-C10-N11 177°; C9-C10-N11-H25 168° | 5.10 |
| 4 | C4-C5-C6-C7 157°; C6-C7-O8-C9 -1°; C7-O8-C9-C10 -178°; O8-C9-C10-N11 180°; C9-C10-N11-H25 60° | 5.15 |
| 5 | C4-C5-C6-C7 26°; C6-C7-O8-C9 1°; C7-O8-C9-C10 -83°; O8-C9-C10-N11 -62°; C9-C10-N11-H25 178° | 6.43 |